Calculated bond dissociation enthalpy by substituent (isolated molecules, 298.15 K, machine-learned potential, ±2 kJ/mol)

| substituent | molecule | product | bond dissociation enthalpy (kJ/mol) |
| --- | --- | --- | --- |
| aminomethyl | CC(=O)c1ccc(CN)cc1 | CC(=O)c1[c]cc(CN)cc1 + [H] | 466.2 |
| methoxy | COc1ccc(C(C)=O)cc1 | COc1c[c]c(C(C)=O)cc1 + [H] | 466.9 |
| methyl | CC(=O)c1ccc(C)cc1 | CC(=O)c1[c]cc(C)cc1 + [H] | 467.1 |
| H | acetophenone, CC(=O)c1ccccc1 | CC(=O)c1[c]cccc1 + [H] | 467.7 |
| vinyl | C=Cc1ccc(C(C)=O)cc1 | C=Cc1c[c]c(C(C)=O)cc1 + [H] | 467.8 |
| diazomethyl | CC(=O)c1ccc(C=[N+]=[N-])cc1 | CC(=O)c1[c]cc(C=[N+]=[N-])cc1 + [H] | 467.9 |
| mercapto | CC(=O)c1ccc(S)cc1 | CC(=O)c1[c]cc(S)cc1 + [H] | 468.1 |
| bromo | CC(=O)c1ccc(Br)cc1 | CC(=O)c1[c]cc(Br)cc1 + [H] | 468.4 |
| fluoro | CC(=O)c1ccc(F)cc1 | CC(=O)c1[c]cc(F)cc1 + [H] | 469.2 |
| carboxy | CC(=O)c1ccc(C(=O)O)cc1 | CC(=O)c1[c]cc(C(=O)O)cc1 + [H] | 469.5 |
| methylsulfonyl | CC(=O)c1ccc(S(C)(=O)=O)cc1 | CC(=O)c1[c]cc(S(C)(=O)=O)cc1 + [H] | 469.8 |
| isopropyl | CC(=O)c1ccc(C(C)C)cc1 | CC(=O)c1[c]cc(C(C)C)cc1 + [H] | 479.4 |

| substituent | molecule | product | bond dissociation enthalpy (kJ/mol) |
| --- | --- | --- | --- |
| formyl | CCC(=O)N(C)CC=O | CCC(=O)N(C)[CH]C=O + [H] | 343.5 |
| vinyl | C=CCN(C)C(=O)CC | C=C[CH]N(C)C(=O)CC + [H] | 344.7 |
| methoxycarbonyl | CCC(=O)N(C)CC(=O)OC | CCC(=O)N(C)[CH]C(=O)OC + [H] | 368.2 |
| acetamido | CCC(=O)N(C)CNC(C)=O | CCC(=O)N(C)[CH]NC(C)=O + [H] | 386.7 |
| ethyl | CCCN(C)C(=O)CC | CC[CH]N(C)C(=O)CC + [H] | 388.5 |
| methoxymethyl | CCC(=O)N(C)CCOC | CCC(=O)N(C)[CH]COC + [H] | 390.0 |
| methylthio | CCC(=O)N(C)CSC | CCC(=O)N(C)[CH]SC + [H] | 390.1 |
| trifluoromethyl | CCC(=O)N(C)CC(F)(F)F | CCC(=O)N(C)[CH]C(F)(F)F + [H] | 395.1 |
| isopropyl | CCC(=O)N(C)CC(C)C | CCC(=O)N(C)[CH]C(C)C + [H] | 396.2 |
| tert-butyl | CCC(=O)N(C)CC(C)(C)C | CCC(=O)N(C)[CH]C(C)(C)C + [H] | 403.4 |
| bromo | CCC(=O)N(C)CBr | CCC(=O)N(C)[CH]Br + [H] | 404.3 |
| benzyl | CCC(=O)N(C)CCc1ccccc1 | CCC(=O)N(C)[CH]Cc1ccccc1 + [H] | 405.0 |

| substituent | molecule | product | bond dissociation enthalpy (kJ/mol) |
| --- | --- | --- | --- |
| dimethylphosphino | CP(C)CCBr | [CH2]CP(C)C + [Br] | 291.3 |
| methoxycarbonyl | COC(=O)CCBr | [CH2]CC(=O)OC + [Br] | 295.0 |
| 4-nitrophenyl | O=[N+]([O-])c1ccc(CCBr)cc1 | [CH2]Cc1ccc([N+](=O)[O-])cc1 + [Br] | 297.2 |
| isopropenyl | C=C(C)CCBr | [CH2]CC(=C)C + [Br] | 297.4 |
| acetoxy | CC(=O)OCCBr | [CH2]COC(C)=O + [Br] | 297.5 |
| ethynyl | C#CCCBr | C#CC[CH2] + [Br] | 298.4 |
| 2-furyl | BrCCc1ccco1 | [Br] + [CH2]Cc1ccco1 | 300.0 |
| 4-methylphenyl | Cc1ccc(CCBr)cc1 | [CH2]Cc1ccc(C)cc1 + [Br] | 301.0 |
| carboxymethyl | O=C(O)CCCBr | [CH2]CCC(=O)O + [Br] | 301.4 |
| hydroxymethyl | OCCCBr | [CH2]CCO + [Br] | 301.8 |
| hydroxy | OCCBr | [CH2]CO + [Br] | 302.7 |
| 2-oxopropyl | CC(=O)CCCBr | [CH2]CCC(C)=O + [Br] | 303.0 |